Relaxed molecules: computed positions (Å); atoms in no particular order

| atom | x (Å) | y (Å) | z (Å) |
| --- | --- | --- | --- |
| H1 | -0.252 | -0.900 | 3.051 |
| H2 | 0.901 | -2.080 | -2.062 |
| C3 | -1.972 | 1.518 | 1.749 |
| O4 | 2.767 | 1.343 | -0.189 |
| H5 | -1.355 | 1.826 | 0.900 |
| C6 | -0.408 | -0.762 | -0.842 |
| C7 | -0.604 | -0.336 | 2.188 |
| C8 | -0.553 | -0.440 | -2.313 |
| O9 | -1.216 | 0.829 | 2.722 |
| H10 | -1.350 | -0.893 | -0.330 |
| H11 | 3.368 | 0.038 | -2.048 |
| O12 | 2.538 | -0.354 | -1.764 |
| C13 | 0.678 | -0.163 | -0.027 |
| H14 | -1.348 | -0.945 | 1.669 |
| H15 | 1.384 | 0.462 | 1.848 |
| H16 | -1.555 | -0.301 | -2.688 |
| C17 | -0.129 | -1.812 | -1.894 |
| H18 | -2.791 | 0.894 | 1.377 |
| H19 | -0.843 | -2.616 | -1.977 |
| H20 | 2.331 | 1.799 | 0.530 |
| B21 | 2.036 | 0.296 | -0.677 |
| C22 | 0.558 | 0.011 | 1.305 |
| H23 | 0.201 | 0.188 | -2.763 |
| H24 | -2.385 | 2.399 | 2.231 |

Bonds of each atom but hydrogen, with their lengths:
C3: H5 1.094, O9 1.412, H18 1.095, H24 1.086
O4: H20 0.957, B21 1.367
C6: C8 1.513, H10 1.080, C13 1.484, C17 1.512
C7: H1 1.089, O9 1.420, H14 1.093, C22 1.500
C8: C6 1.513, H16 1.079, C17 1.496, H23 1.080
O9: C3 1.412, C7 1.420
O12: H11 0.961, B21 1.362
C13: C6 1.484, B21 1.574, C22 1.349
C17: H2 1.077, C6 1.512, C8 1.496, H19 1.078
B21: O4 1.367, O12 1.362, C13 1.574
C22: C7 1.500, C13 1.349, H15 1.087

Double bond: C13=C22

SMILES: COC/C=C(/B(O)O)C1CC1

Atoms in the order of the SMILES: C3, O9, C7, C22, C13, B21, O12, O4, C6, C17, C8

| atom | x (Å) | y (Å) | z (Å) |
| --- | --- | --- | --- |
| H1 | 1.537 | -0.762 | 3.819 |
| P2 | 0.795 | -0.237 | 1.575 |
| C3 | -0.774 | 1.065 | -0.945 |
| C4 | 1.595 | -1.768 | 0.951 |
| H5 | -1.481 | -1.307 | 1.509 |
| H6 | 1.069 | 0.734 | -3.929 |
| C7 | -0.335 | 0.460 | -2.253 |
| H8 | 0.111 | 1.428 | -0.411 |
| H9 | -0.033 | 0.038 | 3.846 |
| O10 | 0.793 | -0.411 | -2.155 |
| H11 | 1.561 | 1.562 | -2.364 |
| H12 | 2.596 | -1.842 | 1.378 |
| C13 | -0.899 | -0.553 | 0.984 |
| C14 | 0.562 | -0.716 | 3.334 |
| C15 | -1.458 | 0.044 | -0.075 |
| H16 | -2.019 | 2.754 | -0.236 |
| H17 | 0.073 | -1.685 | 3.431 |
| H18 | 1.677 | -1.700 | -0.132 |
| C19 | 0.937 | 0.830 | -2.860 |
| H20 | -2.459 | -0.246 | -0.379 |
| H21 | -1.127 | 0.097 | -2.898 |
| O22 | -2.061 | 2.631 | -2.243 |
| H23 | 1.028 | -2.662 | 1.217 |
| C24 | -1.689 | 2.248 | -1.161 |

Bonds of each atom but hydrogen, with their lengths:
P2: C4 1.837, C13 1.822, C14 1.838
C3: C7 1.507, H8 1.096, C15 1.506, C24 1.511
C4: P2 1.837, H12 1.091, H18 1.088, H23 1.092
C7: C3 1.507, O10 1.429, C19 1.457, H21 1.084
O10: C7 1.429, C19 1.435
C13: P2 1.822, H5 1.088, C15 1.338
C14: H1 1.090, P2 1.838, H9 1.088, H17 1.090
C15: C3 1.506, C13 1.338, H20 1.086
C19: H6 1.081, C7 1.457, O10 1.435, H11 1.082
O22: C24 1.207
C24: C3 1.511, H16 1.105, O22 1.207

Double bonds: C13=C15, O22=C24

SMILES: CP(C)/C=C\[C@H](C=O)[C@H]1CO1

Atoms in the order of the SMILES: C4, P2, C14, C13, C15, C3, C24, O22, C7, C19, O10

| atom | x (Å) | y (Å) | z (Å) |
| --- | --- | --- | --- |
| O1 | 2.800 | 0.417 | 0.073 |
| H2 | 0.519 | 1.431 | 0.921 |
| H3 | -3.411 | 0.158 | 0.889 |
| H4 | -0.279 | 1.567 | -0.650 |
| N5 | -2.557 | 0.079 | 0.370 |
| N6 | -0.548 | -0.997 | -1.142 |
| C7 | 1.781 | 0.960 | -0.737 |
| H8 | 2.068 | 1.988 | -0.956 |
| H9 | 0.400 | -1.255 | 1.760 |
| C10 | -0.187 | -0.431 | 0.131 |
| O11 | 0.717 | -1.265 | 0.843 |
| C12 | 0.416 | 0.967 | -0.061 |
| H13 | -0.758 | -1.980 | -1.022 |
| H14 | 1.733 | 0.439 | -1.702 |
| H15 | 0.232 | -0.940 | -1.783 |
| O16 | -1.358 | -0.491 | 2.215 |
| H17 | 2.436 | -0.381 | 0.471 |
| H18 | -2.567 | 0.038 | -0.634 |
| C19 | -1.439 | -0.301 | 1.012 |

Bonds of each atom but hydrogen, with their lengths:
O1: C7 1.410, H17 0.963
N5: H3 1.002, H18 1.005, C19 1.344
N6: C10 1.439, H13 1.012, H15 1.011
C7: O1 1.410, H8 1.090, C12 1.523, H14 1.098
C10: N6 1.439, O11 1.421, C12 1.535, C19 1.536
O11: H9 0.970, C10 1.421
C12: H2 1.091, H4 1.091, C7 1.523, C10 1.535
O16: C19 1.221
C19: N5 1.344, C10 1.536, O16 1.221

Double bond: O16=C19

SMILES: NC(=O)[C@](N)(O)CCO

Atoms in the order of the SMILES: N5, C19, O16, C10, N6, O11, C12, C7, O1

| atom | x (Å) | y (Å) | z (Å) |
| --- | --- | --- | --- |
| C1 | -1.812 | -1.118 | -0.845 |
| P2 | 0.297 | -2.777 | 2.115 |
| H3 | -1.708 | 1.560 | -0.895 |
| C4 | -0.333 | -2.425 | 0.424 |
| H5 | 1.469 | 2.576 | -3.645 |
| H6 | 0.743 | -1.065 | 3.769 |
| H7 | -1.639 | -4.162 | 2.588 |
| Si8 | 0.728 | 1.920 | -1.373 |
| O9 | -1.466 | -1.565 | 0.436 |
| H10 | -0.694 | 0.836 | 0.355 |
| H11 | 0.817 | 3.519 | 0.525 |
| H12 | -2.043 | -2.443 | 2.774 |
| H13 | 2.345 | 0.853 | 0.171 |
| C14 | 0.501 | -1.051 | 2.707 |
| H15 | -1.901 | -1.959 | -1.536 |
| H16 | -0.404 | -0.465 | 2.551 |
| H17 | 2.191 | -0.070 | -1.326 |
| C18 | 0.762 | 3.602 | -0.561 |
| C19 | 0.593 | 2.080 | -3.224 |
| H20 | 0.482 | -1.971 | -0.148 |
| H21 | -0.288 | 2.657 | -3.509 |
| H22 | -1.099 | -3.293 | 4.020 |
| H23 | -2.770 | -0.606 | -0.727 |
| H24 | 1.631 | 4.172 | -0.894 |
| C25 | 2.247 | 0.939 | -0.912 |
| H26 | 0.509 | 1.094 | -3.683 |
| H27 | 3.156 | 1.407 | -1.292 |
| O28 | -0.859 | -0.264 | -1.403 |
| H29 | -0.128 | 4.181 | -0.810 |
| H30 | 1.333 | -0.582 | 2.180 |
| C31 | -1.281 | -3.199 | 2.950 |
| C32 | -0.782 | 0.995 | -0.726 |
| H33 | -0.593 | -3.375 | -0.060 |

Bonds of each atom but hydrogen, with their lengths:
C1: O9 1.400, H15 1.092, H23 1.093, O28 1.396
P2: C4 1.839, C14 1.836, C31 1.835
C4: P2 1.839, O9 1.422, H20 1.094, H33 1.097
Si8: C18 1.868, C19 1.863, C25 1.866, C32 1.885
O9: C1 1.400, C4 1.422
C14: P2 1.836, H6 1.089, H16 1.089, H30 1.091
C18: Si8 1.868, H11 1.091, H24 1.091, H29 1.091
C19: H5 1.091, Si8 1.863, H21 1.091, H26 1.091
C25: Si8 1.866, H13 1.091, H17 1.092, H27 1.091
O28: C1 1.396, C32 1.432
C31: P2 1.835, H7 1.089, H12 1.088, H22 1.089
C32: H3 1.098, Si8 1.885, H10 1.096, O28 1.432

SMILES: CP(C)COCOC[Si](C)(C)C

Atoms in the order of the SMILES: C14, P2, C31, C4, O9, C1, O28, C32, Si8, C25, C19, C18